Conformers (computed, gas phase, atoms numbered as in the SMILES, hydrogens last, ±0.004 eV)

COC(=O)/C=C(/C=O)C1CC1

conformer: shape | relative energy (eV)
- 1: C1-O2-C3-O4 0°; O2-C3-C5-C6 164°; C5-C6-C7-O8 -173°; C5-C6-C9-C10 -64° | 0.000
- 2: C1-O2-C3-O4 -3°; O2-C3-C5-C6 -51°; C5-C6-C7-O8 -177°; C5-C6-C9-C10 -41° | 0.013
- 3: C1-O2-C3-O4 0°; O2-C3-C5-C6 166°; C5-C6-C7-O8 12°; C5-C6-C9-C10 -140° | 0.034
- 4: C1-O2-C3-O4 0°; O2-C3-C5-C6 -179°; C5-C6-C7-O8 -2°; C5-C6-C9-C10 36° | 0.067

COC(=O)/C=C(\C=O)C1CC1

- 1: C1-O2-C3-O4 0°; O2-C3-C5-C6 173°; C5-C6-C7-O8 176°; C5-C6-C9-C10 145° | 0.000
- 2: C1-O2-C3-O4 -1°; O2-C3-C5-C6 -167°; C5-C6-C7-O8 -179°; C5-C6-C9-C10 4° | 0.002
- 3: C1-O2-C3-O4 -1°; O2-C3-C5-C6 -21°; C5-C6-C7-O8 175°; C5-C6-C9-C10 34° | 0.060
- 4: C1-O2-C3-O4 2°; O2-C3-C5-C6 28°; C5-C6-C7-O8 -176°; C5-C6-C9-C10 81° | 0.073
- 5: C1-O2-C3-O4 -1°; O2-C3-C5-C6 -15°; C5-C6-C7-O8 176°; C5-C6-C9-C10 6° | 0.079